## Bond dissociation enthalpy by substituent (computed, isolated molecules, 298.15 K, from a machine-learned potential, ±2 kJ/mol)

substituent	molecule	product	bond dissociation enthalpy (kJ/mol)
isopropyl	CC(=O)OC(C[SiH3])C(C)C	[CH3] + CC(C)C(C[SiH3])O[C]=O	391.3
methylthio	CSC(C[SiH3])OC(C)=O	CSC(C[SiH3])O[C]=O + [CH3]	392.0
dihydroxyboryl	CC(=O)OC(C[SiH3])B(O)O	[CH3] + O=[C]OC(C[SiH3])B(O)O	393.6
H	CC(=O)OCC[SiH3]	[CH3] + O=[C]OCC[SiH3]	393.7
2-oxopropyl	CC(=O)CC(C[SiH3])OC(C)=O	CC(=O)CC(C[SiH3])O[C]=O + [CH3]	394.6
mercapto	CC(=O)OC(S)C[SiH3]	[CH3] + O=[C]OC(S)C[SiH3]	397.4
cyano	CC(=O)OC(C#N)C[SiH3]	[CH3] + N#CC(C[SiH3])O[C]=O	401.5

substituent	molecule	product	bond dissociation enthalpy (kJ/mol)
formyl	NC(=O)N1CCC(C=O)CC1=O	NC(=O)N1CC[C](C=O)CC1=O + [H]	360.9
carbamoyl	NC(=O)C1CCN(C(N)=O)C(=O)C1	NC(=O)[C]1CCN(C(N)=O)C(=O)C1 + [H]	379.3
dimethylamino	CN(C)C1CCN(C(N)=O)C(=O)C1	CN(C)[C]1CCN(C(N)=O)C(=O)C1 + [H]	379.6
amino	NC(=O)N1CCC(N)CC1=O	N[C]1CCN(C(N)=O)C(=O)C1 + [H]	382.9
cyclopropyl	NC(=O)N1CCC(C2CC2)CC1=O	NC(=O)N1CC[C](C2CC2)CC1=O + [H]	396.0
isopropyl	CC(C)C1CCN(C(N)=O)C(=O)C1	CC(C)[C]1CCN(C(N)=O)C(=O)C1 + [H]	400.0
ethyl	CCC1CCN(C(N)=O)C(=O)C1	CC[C]1CCN(C(N)=O)C(=O)C1 + [H]	401.4
methyl	CC1CCN(C(N)=O)C(=O)C1	C[C]1CCN(C(N)=O)C(=O)C1 + [H]	401.9
aminomethyl	NCC1CCN(C(N)=O)C(=O)C1	NC[C]1CCN(C(N)=O)C(=O)C1 + [H]	403.4
H	NC(=O)N1CCCCC1=O	NC(=O)N1CC[CH]CC1=O + [H]	407.3
trifluoromethyl	NC(=O)N1CCC(C(F)(F)F)CC1=O	NC(=O)N1CC[C](C(F)(F)F)CC1=O + [H]	410.9
acetoxy	CC(=O)OC1CCN(C(N)=O)C(=O)C1	CC(=O)O[C]1CCN(C(N)=O)C(=O)C1 + [H]	412.8

substituent	molecule	product	bond dissociation enthalpy (kJ/mol)
ethyl	CCC(NC(=O)c1ccccc1)C(N)=O	CCC(NC(=O)c1[c]cccc1)C(N)=O + [H]	463.8
vinyl	C=CC(NC(=O)c1ccccc1)C(N)=O	C=CC(NC(=O)c1[c]cccc1)C(N)=O + [H]	464.0
tert-butyl	CC(C)(C)C(NC(=O)c1ccccc1)C(N)=O	CC(C)(C)C(NC(=O)c1[c]cccc1)C(N)=O + [H]	464.1
hydroxy	NC(=O)C(O)NC(=O)c1ccccc1	NC(=O)C(O)NC(=O)c1[c]cccc1 + [H]	465.0
hydroxymethyl	NC(=O)C(CO)NC(=O)c1ccccc1	NC(=O)C(CO)NC(=O)c1[c]cccc1 + [H]	465.6
methylthio	CSC(NC(=O)c1ccccc1)C(N)=O	CSC(NC(=O)c1[c]cccc1)C(N)=O + [H]	465.9
aminomethyl	NCC(NC(=O)c1ccccc1)C(N)=O	NCC(NC(=O)c1[c]cccc1)C(N)=O + [H]	466.0
methoxy	COC(NC(=O)c1ccccc1)C(N)=O	COC(NC(=O)c1[c]cccc1)C(N)=O + [H]	466.0
formyl	NC(=O)C(C=O)NC(=O)c1ccccc1	NC(=O)C(C=O)NC(=O)c1[c]cccc1 + [H]	466.2
dimethylamino	CN(C)C(NC(=O)c1ccccc1)C(N)=O	CN(C)C(NC(=O)c1[c]cccc1)C(N)=O + [H]	466.2
cyano	N#CC(NC(=O)c1ccccc1)C(N)=O	N#CC(NC(=O)c1[c]cccc1)C(N)=O + [H]	466.5
methoxycarbonyl	COC(=O)C(NC(=O)c1ccccc1)C(N)=O	COC(=O)C(NC(=O)c1[c]cccc1)C(N)=O + [H]	467.3